Geometry, computed (isolated molecules, Å, at the energy minimum)

18
C7H9NO
N -1.5868 1.8808 2.3629
H 1.0005 -0.3668 -2.8555
C -0.4676 -0.2550 1.3311
C 0.8649 0.8631 -0.3069
C -1.0980 0.9281 1.9247
H 1.7997 0.9412 -0.8621
H 1.5263 0.5719 1.7691
C 0.4323 -0.8494 -2.0395
H -1.0553 -1.6679 -0.1961
H 0.5322 1.8741 -0.0736
C -0.2395 0.1149 -1.0918
H -0.8083 0.8168 -1.7032
H -2.1471 -0.2871 -0.0819
H 1.5020 -0.8951 0.7788
O 0.4193 -2.0513 -1.9371
C 0.9948 0.0503 0.9767
H -0.5636 -1.0759 2.0394
C -1.1056 -0.5927 -0.0350
SMILES: N#C[C@@H]1CC[C@@H](C=O)C1

18
C7H9NO
H 2.0222 1.0348 2.0730
C -2.2207 -0.0155 -1.3913
C 1.2170 1.2878 1.3587
O 0.4607 2.1969 1.5920
H 0.5165 1.1057 -1.8273
H 1.2350 -1.7867 0.0149
H -1.3026 -0.4757 1.1023
C -0.7676 -1.0720 0.3615
C 0.0867 0.8210 -0.8706
C -0.8620 -0.3861 -1.0052
H 2.1554 0.3559 -0.2739
H -0.4574 1.6772 -0.4747
H -1.1837 -2.0768 0.3610
C 1.1504 0.3834 0.1505
C 0.7341 -1.0329 0.6225
H -0.4813 -1.0717 -1.7651
H 0.9950 -1.2249 1.6634
N -3.2978 0.2797 -1.6917
SMILES: N#C[C@@H]1CC[C@H](C=O)C1

35
C17H16N2
C -2.6242 1.5647 -0.4851
C 3.6766 -1.0702 -1.5158
C -1.5504 -2.7094 1.6465
C 2.0552 1.3543 0.3994
H -1.8202 -3.7181 1.9258
C -3.7332 2.0724 -1.1446
N -4.2298 -0.0589 -0.5564
C -0.8231 -0.0867 0.9119
H 0.3868 -2.7939 2.5859
H 1.0150 -0.5117 1.9461
H -3.9399 3.0279 -1.5921
H -3.4088 -2.3027 0.6500
C 3.2133 0.3868 -1.7220
H -1.0504 3.0775 -0.4141
C 3.1445 -0.9773 -0.0705
H -5.5613 1.0965 -1.5491
H 0.8957 2.6936 1.4978
C -2.0897 -0.6183 0.5696
C -0.3028 -2.1883 2.0145
C -0.4516 1.2707 0.5205
C 0.8861 1.8203 0.8549
H 3.9197 -0.6271 0.6128
H 2.9628 1.8625 0.7137
C 0.0523 -0.9045 1.6545
H 1.2870 -0.1761 -0.8741
C -2.4359 -1.9277 0.9353
C 2.2463 0.2057 -0.5232
C -1.3364 2.0704 -0.1401
H 4.0065 1.0899 -1.4647
H 4.7304 -1.2963 -1.6592
H 2.7822 0.6684 -2.6801
H 3.0795 -1.7606 -2.1093
C -2.9922 0.2401 -0.1457
N -4.6397 1.0716 -1.1531
H 2.6497 -1.8453 0.3598
SMILES: C(=C/C1CCC1)/c1cc2c[nH]nc2c2ccccc12

20
C7H9BO3
B -1.8464 2.3877 -0.4651
O -1.7274 3.7366 -0.5723
C 0.5909 -1.8097 0.2393
H 2.3976 -1.9215 1.3918
H -1.4699 -2.2047 -0.0140
C 1.9728 -2.3422 0.4801
H -0.3804 -3.6757 0.2682
H 1.1716 2.8361 -0.0866
O -0.7345 0.1832 -0.1198
C 0.4876 -0.3672 0.0968
H 1.9518 -3.4247 0.5763
H 2.6390 -2.0811 -0.3424
C -0.4830 -2.6059 0.1601
H -3.0279 0.8510 -0.4792
H 2.4897 0.4678 0.3013
C -0.5698 1.5484 -0.2163
C 0.7514 1.8462 -0.0595
O -3.0728 1.8036 -0.5777
H -2.5765 4.1567 -0.7231
C 1.4363 0.6153 0.1421
SMILES: C=C(C)c1ccc(B(O)O)o1

44
C14H22NO4PS2
C 1.7643 -2.6733 -0.5824
H 3.2194 0.4318 -0.6156
C 1.4789 -0.2334 0.4636
H -1.2157 -2.7218 0.1055
P -1.1179 -1.1551 -1.7765
H -0.4483 -0.8985 1.0308
H -0.3423 2.9651 2.5935
H 1.4524 0.1026 -2.3272
H -2.6620 -0.9044 3.8838
S 2.2979 -0.3245 2.1097
C 1.6265 -1.5708 -0.1146
H 2.3010 1.7281 0.1284
C -0.0488 0.0379 0.6499
H -3.3221 -0.0354 -1.9248
H -1.7349 0.7489 -0.4317
H 0.0503 2.3213 -0.7698
O 2.7284 0.9837 2.4800
H 4.3917 -0.6715 1.4287
O 1.4355 -1.1030 2.9365
N 3.6655 -1.1871 1.9031
C -0.6668 1.9144 -2.6848
H -0.9402 -0.4935 4.0817
H -2.1827 2.8605 -3.2331
C -0.7531 0.3509 -0.7033
H 1.8494 -3.6347 -1.0268
H -3.1597 -1.4291 -3.0122
O -1.7843 2.6115 -2.3896
H -2.4030 0.0941 -3.4461
C -2.6484 -0.5548 -2.6083
H 1.0239 2.5804 1.4157
H -1.4645 -1.5305 2.7400
S -2.0656 0.8001 2.3852
H 1.9783 1.7761 -2.3151
C -0.4802 1.1022 1.6446
C 0.0371 1.4530 -1.4372
C 2.2083 0.7922 -0.4185
O -0.3096 1.7119 -3.8161
H 3.5094 -2.1116 1.5284
H -2.5434 -2.9442 -1.0281
C 1.4646 1.0148 -1.7291
C -1.7326 -0.6814 3.3642
C 0.0988 2.2821 1.8824
H -2.6072 -1.6090 0.1397
C -1.9482 -2.1959 -0.5045
SMILES: C#C[C@@]1(S(N)(=O)=O)CC[C@@H](C(=O)O)[C@@H](P(C)C)[C@@H]1C(=C)SC

44
C14H22NO4PS2
H 3.2758 -1.5904 1.9221
C 0.5516 -0.4346 0.8324
C -3.2055 0.9167 -2.2006
C -0.7771 -2.5254 0.3844
O -2.0745 -0.3266 2.3969
O 2.7363 -1.9685 -0.6273
H -1.2056 -2.5099 1.3864
H -3.9102 1.8328 0.7038
C -2.5447 0.3959 -1.3385
P 2.1912 0.4376 1.0998
C 1.4424 -2.3150 -0.7573
H 2.1299 -0.9624 3.1354
C -0.4015 0.4212 -0.0406
C -1.6780 -1.7699 -0.5826
C 1.5759 1.7443 2.2447
S 0.5171 2.6605 -1.2027
H 2.3244 2.4086 -2.7560
C 2.8747 -0.6907 2.3837
H -0.6239 1.3120 0.5542
H -3.0656 1.9095 2.1661
O 1.0351 -2.9194 -1.7178
N -3.0857 1.5605 1.2187
C 1.4253 3.0196 -2.7040
C 0.2209 0.9353 -1.3318
H 0.9428 0.6489 -3.2975
H -0.7208 -3.5643 0.0623
H -2.6832 -2.1886 -0.5817
H 1.7031 4.0690 -2.6468
H -1.2925 -1.8662 -1.5962
H 2.4389 2.2065 2.7249
H 0.9157 1.3424 3.0163
O -4.0447 -0.7718 0.9620
H -3.7707 1.3759 -2.9737
H 0.2807 -0.8456 -2.4657
H 1.1586 -2.4129 1.2872
H 0.0939 -0.4523 1.8236
C 0.6292 -1.9330 0.4594
S -2.8333 -0.0599 1.2114
H 3.1768 -2.2387 -1.4433
H 1.0560 2.5215 1.6876
C 0.5010 0.2077 -2.4172
C -1.7836 -0.2639 -0.2780
H 0.8077 2.8591 -3.5852
H 3.6962 -0.1752 2.8814
SMILES: C#C[C@@]1(S(N)(=O)=O)CC[C@@H](C(=O)O)[C@@H](P(C)C)[C@H]1C(=C)SC